Distorted molecules, calculated positions (Å) and forces (kJ/mol/Å, ±0.9). Atoms in the order of the SMILES, hydrogens last

CS[C@H]1C(=O)N[C@H]1CF

Energy above the relaxed shape: 155.5 kJ/mol

atom x y z Fx Fy Fz
C1 -1.837 -1.257 1.824 344.8 -377.4 -336.2
S2 -0.933 0.224 1.380 77.9 47.2 0.2
C3 0.392 -0.490 0.289 -340.4 364.2 -273.3
C4 -0.197 -0.981 -1.099 783.6 725.5 226.9
O5 -0.911 -1.759 -1.437 -592.1 -600.8 -272.8
N6 0.718 -0.062 -1.782 -138.3 -131.8 96.2
C7 1.259 0.531 -0.537 -400.2 62.0 -124.2
C8 0.936 2.012 -0.403 -238.3 -19.8 24.8
F9 1.629 2.775 -1.322 -16.3 -34.5 -4.2
H10 -2.122 -1.726 0.790 4.9 68.4 194.4
H11 -1.130 -2.106 2.292 -154.1 202.3 -55.6
H12 -2.673 -1.061 2.380 -181.1 61.6 143.0
H13 0.895 -1.169 0.790 245.4 -321.2 232.0
H14 0.809 0.206 -2.760 -0.4 0.5 48.7
H15 2.251 0.388 -0.481 343.0 -51.5 50.5
H16 -0.223 2.221 -0.468 221.3 -45.1 -29.8
H17 1.220 2.314 0.577 40.4 50.3 79.5

CC(=O)O[C@H](CCCO)CC(=O)O

Energy above the relaxed shape: 522.0 kJ/mol

atom x y z Fx Fy Fz
C1 -0.992 -3.217 0.482 174.9 -397.5 178.7
C2 -0.233 -2.009 0.447 -228.5 243.3 -203.5
O3 0.871 -1.797 0.834 97.7 26.8 42.0
O4 -1.055 -1.099 -0.234 234.7 124.5 85.9
C5 -0.310 0.307 -0.351 -736.8 -102.6 122.7
C6 -0.348 0.925 0.950 403.8 118.9 416.9
C7 0.965 2.047 1.122 -1095.6 351.7 -46.3
C8 2.063 1.398 1.476 1053.0 65.3 194.4
O9 2.672 0.555 0.484 -272.2 -305.8 136.1
C10 -1.240 1.015 -1.355 -321.3 -320.1 460.0
C11 -1.367 0.211 -2.515 -10.7 -84.2 -745.1
O12 -2.322 0.101 -3.339 321.8 -9.6 365.5
O13 0.030 -0.177 -3.024 -474.8 -198.0 -206.4
H14 -1.800 -3.271 1.161 -114.2 74.4 43.4
H15 -0.299 -3.973 0.981 -67.2 50.4 -100.8
H16 -1.292 -3.574 -0.479 -14.1 -0.3 -52.4
H17 0.527 0.020 -0.729 520.5 -103.0 -212.0
H18 -1.206 1.436 1.245 -166.3 83.7 -35.2
H19 -0.144 0.309 1.939 -25.4 35.6 -236.4
H20 0.968 2.645 0.210 43.6 -19.6 -5.9
H21 0.438 2.839 1.960 193.6 -213.1 -188.1
H22 2.944 2.249 1.378 -174.2 -135.0 102.3
H23 2.166 1.074 2.554 -42.3 -30.9 -126.7
H24 2.153 -0.325 0.652 151.9 170.1 -93.7
H25 -2.314 1.192 -0.854 218.2 -73.3 -101.3
H26 -0.944 1.935 -1.542 175.8 410.5 -130.1
H27 -0.318 -0.764 -3.911 154.5 237.8 335.8

C/N=C(/CN)CCC(=O)O

Energy above the relaxed shape: 148.6 kJ/mol

atom x y z Fx Fy Fz
C1 -1.012 1.231 1.849 -20.6 582.8 67.8
N2 0.338 1.106 1.468 74.0 66.9 286.9
C3 0.676 0.674 0.372 58.4 -180.5 -351.5
C4 2.162 0.502 -0.032 -317.8 153.2 121.9
N5 3.034 0.694 0.994 278.9 -151.6 397.7
C6 -0.295 0.246 -0.708 72.2 83.6 -114.3
C7 -0.771 -1.180 -0.599 322.5 105.1 -91.7
C8 -1.663 -1.541 -1.657 -288.8 18.1 -469.7
O9 -2.099 -0.799 -2.594 147.2 -236.9 336.1
O10 -2.007 -2.881 -1.621 51.6 148.4 46.9
H11 -1.384 2.344 1.400 78.0 -255.8 103.4
H12 -1.135 1.411 2.944 17.7 -64.3 -87.7
H13 -1.693 0.594 1.442 -172.7 -211.9 -83.6
H14 2.363 1.174 -0.795 20.6 142.0 -158.0
H15 2.306 -0.420 -0.439 15.9 -268.6 -112.8
H16 2.956 -0.073 1.722 15.6 98.5 -137.5
H17 2.874 1.490 1.579 -36.8 69.0 -27.9
H18 -1.129 0.898 -0.712 -97.5 67.8 15.4
H19 0.156 0.447 -1.714 -15.0 -46.9 75.0
H20 -1.185 -1.339 0.322 -111.4 -67.8 224.4
H21 0.155 -1.779 -0.669 -59.7 -35.5 7.1
H22 -2.651 -2.976 -2.318 -32.2 -15.7 -47.6

C#CC[C@H](C=C)C[C@@H](C=C)C(N)=O

Energy above the relaxed shape: 25.6 kJ/mol

atom x y z Fx Fy Fz
C1 2.181 2.303 2.486 0.3 2.9 4.4
C2 2.358 1.697 1.460 0.7 -0.4 -3.5
C3 2.538 0.938 0.224 -1.9 0.0 5.4
C4 1.386 -0.054 -0.039 71.1 -70.6 -10.6
C5 1.855 -1.010 -1.155 -465.4 362.3 -217.8
C6 1.287 -0.953 -2.408 131.0 -66.6 156.0
C7 0.080 0.693 -0.270 6.3 -17.8 -20.5
C8 -1.149 -0.218 -0.235 0.2 -0.6 0.6
C9 -1.399 -0.744 1.147 0.0 -4.7 0.9
C10 -1.551 -2.035 1.444 -1.0 2.5 1.6
C11 -2.346 0.517 -0.844 -2.9 -2.0 1.9
N12 -3.549 0.270 -0.268 -2.2 -1.3 -0.3
O13 -2.223 1.254 -1.803 1.3 2.6 -2.8
H14 2.042 2.848 3.387 -0.4 -0.5 -0.4
H15 2.612 1.624 -0.621 0.9 0.1 -0.8
H16 3.483 0.394 0.277 -1.2 2.3 0.2
H17 1.287 -0.671 0.860 -3.3 8.1 8.8
H18 2.597 -1.646 -0.945 258.7 -222.1 70.2
H19 0.482 -0.294 -2.705 7.3 2.3 23.0
H20 1.676 -1.624 -3.161 -7.4 1.5 -14.4
H21 0.103 1.219 -1.224 -0.9 1.2 -0.5
H22 -0.031 1.455 0.506 4.8 -1.9 0.7
H23 -0.980 -1.069 -0.901 0.6 -0.7 -0.7
H24 -1.440 -0.006 1.942 -0.4 1.7 0.7
H25 -1.500 -2.794 0.674 0.6 -0.4 0.0
H26 -1.721 -2.364 2.460 0.7 0.9 -2.3
H27 -4.367 0.645 -0.714 2.6 -1.2 1.4
H28 -3.644 -0.430 0.444 -0.1 2.3 -1.2